Bond dissociation enthalpy by substituent (calculated, gas phase, 298.15 K, ±3 kJ/mol)

substituent    molecule                             product                                     bond dissociation enthalpy (kJ/mol)
isopropyl      CC(=O)CC(=O)Nc1cccc(C(C)C)c1         [CH2]C(C)=O + CC(C)c1cccc(N[C]=O)c1         347
hydroxymethyl  CC(=O)CC(=O)Nc1cccc(CO)c1            [CH2]C(C)=O + O=[C]Nc1cccc(CO)c1            347
acetamido      CC(=O)CC(=O)Nc1cccc(NC(C)=O)c1       [CH2]C(C)=O + CC(=O)Nc1cccc(N[C]=O)c1       348
carboxy        CC(=O)CC(=O)Nc1cccc(C(=O)O)c1        [CH2]C(C)=O + O=[C]Nc1cccc(C(=O)O)c1        349
chloro         CC(=O)CC(=O)Nc1cccc(Cl)c1            [CH2]C(C)=O + O=[C]Nc1cccc(Cl)c1            350
bromo          CC(=O)CC(=O)Nc1cccc(Br)c1            [CH2]C(C)=O + O=[C]Nc1cccc(Br)c1            350
fluoro         CC(=O)CC(=O)Nc1cccc(F)c1             [CH2]C(C)=O + O=[C]Nc1cccc(F)c1             350
nitro          CC(=O)CC(=O)Nc1cccc([N+](=O)[O-])c1  [CH2]C(C)=O + O=[C]Nc1cccc([N+](=O)[O-])c1  352